# Conformers (computed, gas phase, atoms numbered as in the SMILES, hydrogens last, machine-learned potential, ±0.1 kcal/mol)

## OCCN(O)c1nnco1

conformer	shape	ΔE (kcal/mol)
1	H11-O1-C2-C3 59°; O1-C2-C3-N4 -99°; C2-C3-N4-O5 -169°; C3-N4-O5-H16 119°; C3-N4-C6-N7 -18°; hydrogen bond O1-H···N7 1.95 Å	0.00
2	H11-O1-C2-C3 167°; O1-C2-C3-N4 -55°; C2-C3-N4-O5 74°; C3-N4-O5-H16 -52°; C3-N4-C6-N7 -18°; hydrogen bond O5-H···O1 1.92 Å	0.14
3	H11-O1-C2-C3 56°; O1-C2-C3-N4 -77°; C2-C3-N4-O5 52°; C3-N4-O5-H16 118°; C3-N4-C6-N7 -18°; hydrogen bond O1-H···O5 2.12 Å	0.67
4	H11-O1-C2-C3 70°; O1-C2-C3-N4 57°; C2-C3-N4-O5 -80°; C3-N4-O5-H16 80°; C3-N4-C6-N7 -18°; hydrogen bond O5-H···O1 2.18 Å	0.85
5	H11-O1-C2-C3 57°; O1-C2-C3-N4 -63°; C2-C3-N4-O5 -71°; C3-N4-O5-H16 -127°; C3-N4-C6-N7 133°; hydrogen bond O5-H···N7 2.01 Å	1.36

## OCCN1[C@@H](Oc2ccccc2)C[C@@H]2CCCC[C@@]23CCCC[C@H]13

conformer	shape	ΔE (kcal/mol)
1	H25-O1-C2-C3 45°; O1-C2-C3-N4 -51°; C2-C3-N4-C5 131°; N4-C5-O6-C7 -160°; C5-O6-C7-C8 5°; C3 on N4 equatorial; O6 on C5 axial; C15 on C14 equatorial; C18 on C19 axial; C20 on C19 equatorial; C23 on C24 equatorial; C13 on C14 axial; C20 on C19 axial; C24 on C19 equatorial; C18 on C19 axial; C14 on C19 equatorial; N4 on C24 equatorial; hydrogen bond O1-H···N4 2.23 Å	0.00
2	H25-O1-C2-C3 -65°; O1-C2-C3-N4 76°; C2-C3-N4-C5 -76°; N4-C5-O6-C7 -173°; C5-O6-C7-C8 64°; C3 on N4 equatorial; O6 on C5 axial; C15 on C14 equatorial; C18 on C19 axial; C20 on C19 equatorial; C23 on C24 equatorial; C13 on C14 axial; C20 on C19 axial; C24 on C19 equatorial; C18 on C19 axial; C14 on C19 equatorial; N4 on C24 equatorial	0.23
3	H25-O1-C2-C3 -64°; O1-C2-C3-N4 76°; C2-C3-N4-C5 -76°; N4-C5-O6-C7 -175°; C5-O6-C7-C8 59°; C3 on N4 equatorial; O6 on C5 axial; C15 on C14 equatorial; C18 on C19 axial; C20 on C19 equatorial; C23 on C24 equatorial; C13 on C14 axial; C20 on C19 axial; C24 on C19 equatorial; C18 on C19 axial; C14 on C19 equatorial; N4 on C24 equatorial	0.29
4	H25-O1-C2-C3 -65°; O1-C2-C3-N4 76°; C2-C3-N4-C5 -75°; N4-C5-O6-C7 -180°; C5-O6-C7-C8 42°; C3 on N4 equatorial; O6 on C5 axial; C15 on C14 equatorial; C18 on C19 axial; C20 on C19 equatorial; C23 on C24 equatorial; C13 on C14 axial; C20 on C19 axial; C24 on C19 equatorial; C18 on C19 axial; C14 on C19 equatorial; N4 on C24 equatorial	0.43
5	H25-O1-C2-C3 -180°; O1-C2-C3-N4 180°; C2-C3-N4-C5 129°; N4-C5-O6-C7 -152°; C5-O6-C7-C8 172°; C3 on N4 equatorial; O6 on C5 axial; C15 on C14 equatorial; C18 on C19 axial; C20 on C19 equatorial; C23 on C24 equatorial; C13 on C14 axial; C20 on C19 axial; C24 on C19 equatorial; C18 on C19 axial; C14 on C19 equatorial; N4 on C24 equatorial	2.87

## OCCN1[C@@H](Oc2ccccc2)C[C@@H]2CCCC[C@]23CCCC[C@@H]13

conformer	shape	ΔE (kcal/mol)
1	H25-O1-C2-C3 58°; O1-C2-C3-N4 -56°; C2-C3-N4-C5 -59°; N4-C5-O6-C7 -151°; C5-O6-C7-C8 -16°	0.00
2	H25-O1-C2-C3 -38°; O1-C2-C3-N4 57°; C2-C3-N4-C5 -142°; N4-C5-O6-C7 -156°; C5-O6-C7-C8 171°; hydrogen bond O1-H···N4 2.26 Å	0.09
3	H25-O1-C2-C3 -89°; O1-C2-C3-N4 85°; C2-C3-N4-C5 -62°; N4-C5-O6-C7 -165°; C5-O6-C7-C8 -177°	3.04
4	H25-O1-C2-C3 -74°; O1-C2-C3-N4 -168°; C2-C3-N4-C5 -60°; N4-C5-O6-C7 -157°; C5-O6-C7-C8 -5°	3.83

## OCCN1C[C@@H]2CCO[C@@]2(S[C@@H]2CC[C@H]3CCC[C@@H]32)C1

conformer	shape	ΔE (kcal/mol)
1	H21-O1-C2-C3 -37°; O1-C2-C3-N4 54°; C2-C3-N4-C5 -159°; O9-C10-S11-C12 51°; C10-S11-C12-C13 -130°; hydrogen bond O1-H···N4 2.21 Å	0.00
2	H21-O1-C2-C3 35°; O1-C2-C3-N4 -54°; C2-C3-N4-C5 -72°; O9-C10-S11-C12 59°; C10-S11-C12-C13 -93°; hydrogen bond O1-H···N4 2.19 Å	0.20
3	H21-O1-C2-C3 80°; O1-C2-C3-N4 -63°; C2-C3-N4-C5 81°; O9-C10-S11-C12 60°; C10-S11-C12-C13 -89°	1.32
4	H21-O1-C2-C3 -179°; O1-C2-C3-N4 -178°; C2-C3-N4-C5 -157°; O9-C10-S11-C12 60°; C10-S11-C12-C13 -92°	3.49
5	H21-O1-C2-C3 -38°; O1-C2-C3-N4 54°; C2-C3-N4-C5 -156°; O9-C10-S11-C12 -26°; C10-S11-C12-C13 -111°; hydrogen bond O1-H···N4 2.20 Å	4.07

## OCCN1CCCNC1

conformer	shape	ΔE (kcal/mol)
1	H10-O1-C2-C3 -35°; O1-C2-C3-N4 52°; C2-C3-N4-C5 76°; C3 on N4 equatorial; hydrogen bond O1-H···N4 2.19 Å	0.00
2	H10-O1-C2-C3 37°; O1-C2-C3-N4 -52°; C2-C3-N4-C5 -79°; C3 on N4 axial; hydrogen bond O1-H···N4 2.18 Å	1.91
3	H10-O1-C2-C3 -179°; O1-C2-C3-N4 179°; C2-C3-N4-C5 158°; C3 on N4 equatorial	3.69
4	H10-O1-C2-C3 65°; O1-C2-C3-N4 -180°; C2-C3-N4-C5 161°; C3 on N4 equatorial	3.76
5	H10-O1-C2-C3 65°; O1-C2-C3-N4 79°; C2-C3-N4-C5 167°; C3 on N4 equatorial	3.80

## OCCN1CCCOC1

conformer	shape	ΔE (kcal/mol)
1	H10-O1-C2-C3 -36°; O1-C2-C3-N4 53°; C2-C3-N4-C5 77°; C3 on N4 equatorial; hydrogen bond O1-H···N4 2.20 Å	0.00
2	H10-O1-C2-C3 39°; O1-C2-C3-N4 -53°; C2-C3-N4-C5 158°; C3 on N4 equatorial; hydrogen bond O1-H···N4 2.21 Å	0.24
3	H10-O1-C2-C3 -178°; O1-C2-C3-N4 81°; C2-C3-N4-C5 165°; C3 on N4 equatorial	3.40
4	H10-O1-C2-C3 179°; O1-C2-C3-N4 180°; C2-C3-N4-C5 -79°; C3 on N4 equatorial	3.54
5	H10-O1-C2-C3 67°; O1-C2-C3-N4 -176°; C2-C3-N4-C5 -74°; C3 on N4 equatorial	3.59